Reaction thermochemistry (computed, gas phase, 298.15 K, ±0.6 kcal/mol):

reaction,type,reaction enthalpy (kcal/mol)
Oc1cc(C2CC2)[nH]n1 + [H][H] -> CC(C)c1cc(O)n[nH]1,opening of the three-membered ring with hydrogen,-37.4